Molecules relaxed and distorted, calculated positions (Å). Atoms in the order of the SMILES, hydrogens last

CC(=O)C[C@@](N)(C#N)C1CC1

Relaxed:
atom	x (Å)	y (Å)	z (Å)
C1	2.667	-1.306	1.808
C2	1.321	-1.397	1.142
O3	0.562	-2.317	1.353
C4	0.976	-0.266	0.196
C5	-0.470	-0.252	-0.304
N6	-0.734	-1.467	-1.060
C7	-1.377	-0.096	0.863
N8	-2.105	0.058	1.749
C9	-0.657	0.931	-1.236
C10	-0.953	2.307	-0.724
C11	-2.010	1.536	-1.470
H12	3.446	-1.110	1.071
H13	2.664	-0.469	2.508
H14	2.878	-2.226	2.343
H15	1.210	0.684	0.681
H16	1.629	-0.351	-0.677
H17	-0.701	-2.266	-0.438
H18	-1.658	-1.417	-1.470
H19	-0.007	0.857	-2.097
H20	-1.105	2.429	0.339
H21	-0.479	3.139	-1.220
H22	-2.256	1.842	-2.475
H23	-2.836	1.161	-0.883

7712 meV higher:
atom	x (Å)	y (Å)	z (Å)
C1	2.619	-1.254	1.711
C2	1.272	-1.416	1.297
O3	0.635	-2.249	1.415
C4	1.052	-0.317	0.156
C5	-0.416	-0.278	-0.297
N6	-0.797	-1.464	-1.189
C7	-1.244	-0.122	0.782
N8	-2.114	0.087	1.791
C9	-0.623	0.928	-1.256
C10	-0.990	2.345	-0.823
C11	-2.002	1.546	-1.591
H12	3.393	-1.160	1.023
H13	2.670	-0.545	2.515
H14	2.870	-2.154	2.240
H15	1.280	0.579	0.754
H16	1.485	-0.288	-0.583
H17	-0.687	-2.347	-0.511
H18	-1.573	-1.489	-1.517
H19	0.015	0.877	-2.128
H20	-1.077	2.449	0.319
H21	-0.510	3.089	-1.306
H22	-2.177	1.802	-2.521
H23	-2.919	1.165	-0.770

O=[N+]([O-])c1ccc([C@@H](Cl)CCS)cc1

Relaxed:
atom	x (Å)	y (Å)	z (Å)
O1	0.700	-1.329	4.810
N2	1.177	-1.820	3.797
O3	2.027	-2.697	3.780
C4	0.695	-1.314	2.504
C5	-0.280	-0.328	2.493
C6	-0.732	0.141	1.270
C7	-0.216	-0.372	0.079
C8	-0.652	0.169	-1.254
Cl9	-2.448	0.149	-1.381
C10	-0.128	1.575	-1.497
C11	-0.540	2.184	-2.830
S12	-0.038	1.223	-4.285
C13	0.759	-1.365	0.125
C14	1.226	-1.846	1.341
H15	-0.667	0.051	3.425
H16	-1.505	0.895	1.238
H17	-0.307	-0.492	-2.046
H18	-0.468	2.226	-0.687
H19	0.962	1.520	-1.440
H20	-1.615	2.340	-2.870
H21	-0.061	3.153	-2.949
H22	-1.025	0.321	-4.226
H23	1.158	-1.769	-0.796
H24	1.977	-2.616	1.400

4736 meV higher:
atom	x (Å)	y (Å)	z (Å)
O1	0.705	-1.318	4.943
N2	1.155	-1.838	3.852
O3	1.919	-2.536	3.731
C4	0.665	-1.315	2.432
C5	-0.222	-0.355	2.483
C6	-0.715	0.240	1.243
C7	-0.176	-0.217	0.083
C8	-0.645	0.294	-1.175
Cl9	-2.318	0.134	-1.353
C10	-0.102	1.649	-1.484
C11	-0.478	2.244	-2.886
S12	-0.076	1.286	-4.279
C13	0.867	-1.349	0.217
C14	1.281	-1.796	1.367
H15	-0.672	-0.003	3.277
H16	-1.503	0.826	1.255
H17	-0.257	-0.517	-2.062
H18	-0.382	2.296	-0.612
H19	0.984	1.506	-1.448
H20	-1.484	2.385	-2.815
H21	0.035	3.152	-3.034
H22	-1.047	0.295	-4.208
H23	1.089	-1.809	-0.874
H24	1.783	-2.667	1.369

Brc1cc(-c2ccco2)[nH]n1

1212 meV higher:
atom	x (Å)	y (Å)	z (Å)
Br1	3.384	-0.925	-3.342
C2	1.941	-0.333	-2.269
C3	1.509	-0.719	-1.018
C4	0.451	0.095	-0.650
C5	-0.434	0.065	0.558
C6	-0.353	-0.576	1.709
C7	-1.495	-0.215	2.468
C8	-2.105	0.779	1.669
O9	-1.413	0.884	0.453
N10	0.114	0.707	-1.726
N11	1.010	0.615	-2.790
H12	2.085	-1.407	-0.349
H13	0.411	-1.338	2.036
H14	-1.661	-0.397	3.537
H15	-2.995	1.340	1.836
H16	-0.631	1.299	-1.879

Relaxed:
atom	x (Å)	y (Å)	z (Å)
Br1	3.343	-0.889	-3.312
C2	1.896	-0.315	-2.288
C3	1.590	-0.716	-0.977
C4	0.442	-0.007	-0.677
C5	-0.380	0.038	0.507
C6	-0.321	-0.583	1.714
C7	-1.443	-0.106	2.461
C8	-2.093	0.765	1.654
O9	-1.460	0.869	0.453
N10	0.156	0.731	-1.774
N11	1.035	0.562	-2.779
H12	2.124	-1.411	-0.357
H13	0.426	-1.290	2.028
H14	-1.724	-0.376	3.463
H15	-2.976	1.365	1.770
H16	-0.615	1.364	-1.889

C#CCc1cccnc1CC=C

2295 meV higher:
atom	x (Å)	y (Å)	z (Å)
C1	1.492	-3.059	-0.757
C2	1.381	-1.980	-0.038
C3	1.300	-0.766	0.650
C4	-0.094	-0.355	0.903
C5	-0.812	-0.528	2.129
C6	-2.051	-0.121	2.258
C7	-2.691	0.386	1.119
N8	-2.130	0.622	0.064
C9	-0.866	0.229	-0.187
C10	-0.362	0.490	-1.506
C11	0.543	1.787	-1.556
C12	1.768	1.829	-1.863
H13	1.585	-3.900	-1.290
H14	1.765	-0.926	1.698
H15	1.826	0.010	0.175
H16	-0.186	-1.011	2.937
H17	-2.674	-0.261	3.297
H18	-3.683	0.784	1.264
H19	-1.117	0.514	-2.182
H20	0.334	-0.328	-1.753
H21	0.028	2.689	-1.167
H22	2.346	0.923	-2.241
H23	2.383	2.795	-1.910

Relaxed:
atom	x (Å)	y (Å)	z (Å)
C1	1.488	-3.010	-0.758
C2	1.412	-2.003	-0.101
C3	1.296	-0.777	0.693
C4	-0.140	-0.348	0.894
C5	-0.761	-0.530	2.120
C6	-2.080	-0.129	2.288
C7	-2.727	0.450	1.207
N8	-2.150	0.633	0.017
C9	-0.883	0.239	-0.142
C10	-0.281	0.496	-1.501
C11	0.521	1.766	-1.513
C12	1.797	1.844	-1.889
H13	1.555	-3.898	-1.336
H14	1.758	-0.943	1.667
H15	1.858	0.019	0.204
H16	-0.216	-0.984	2.938
H17	-2.593	-0.259	3.230
H18	-3.753	0.783	1.292
H19	-1.112	0.584	-2.200
H20	0.344	-0.341	-1.814
H21	-0.001	2.659	-1.188
H22	2.337	0.967	-2.221
H23	2.328	2.786	-1.884